A relaxed molecule: calculated positions (pm); atoms in the order of the SMILES, hydrogens last

## COc1ccc([C@H](O)CBr)cc1

Bonds of each atom but hydrogen, with their lengths:
C1: O2 141.3, H13 109.1, H14 109.2, H15 108.4
O2: C1 141.3, C3 135.9
C3: O2 135.9, C4 139.2, C12 139.6
C4: C3 139.2, C5 139.5, H16 107.8
C5: C4 139.5, C6 138.8, H17 107.9
C6: C5 138.8, C7 150.7, C11 139.5
C7: C6 150.7, O8 141.2, C9 151.9, H18 109.5
O8: C7 141.2, H19 96.1
C9: C7 151.9, Br10 195.2, H20 108.7, H21 108.4
Br10: C9 195.2
C11: C6 139.5, C12 138.4, H22 108.3
C12: C3 139.6, C11 138.4, H23 108.0

Aromatic bonds: C3:C4, C3:C12, C4:C5, C5:C6, C6:C11, C11:C12

C7 [C@H]: H18, O8, C9 anticlockwise seen from C6

atom x y z
C1 79.5 89.9 -388.5
O2 -4.3 148.7 -291.1
C3 1.2 96.7 -165.7
C4 83.3 -9.1 -127.8
C5 81.0 -54.4 4.1
C6 -1.7 4.9 98.5
C7 -8.5 -47.0 239.8
O8 117.2 -100.9 274.9
C9 -117.5 -152.6 246.9
Br10 -133.7 -222.4 428.5
C11 -83.1 111.2 59.2
C12 -82.3 157.0 -71.4
H13 184.7 99.9 -361.4
H14 55.5 -15.7 -402.6
H15 60.5 143.7 -480.7
H16 149.4 -56.5 -198.6
H17 145.9 -135.3 34.0
H18 -35.1 35.4 306.9
H19 107.2 -143.3 360.6
H20 -93.2 -237.6 183.7
H21 -214.7 -112.0 221.2
H22 -147.1 159.6 132.0
H23 -144.4 239.8 -102.4